## Calculated geometry (gas phase, Å, at the energy minimum)

### O=C(N[C@@H]1CCC[C@@H]2SCCC[C@@H]2CC1)N[C@@H]1NCCS1, C15H27N3OS2

Rotational constants (GHz): 0.664, 0.091, 0.088

48
C15H27N3OS2
C -1.22 1.39 4.56
H -1.88 -0.49 -0.38
C 2.53 -2.72 -3.74
H 1.42 -2.12 -1.24
C 0.81 2.10 -2.22
H 0.61 2.88 -2.96
N -1.66 1.46 3.16
H -3.05 -0.54 4.38
N -1.08 1.51 0.92
H -2.38 2.13 2.95
H 3.12 -0.87 -4.69
C 1.40 0.90 -2.97
C -0.33 0.95 -0.21
C 1.13 -2.27 -3.35
H 2.48 -3.28 -4.68
S -2.49 2.18 5.60
H -0.57 -0.50 4.43
H -0.96 -2.12 -1.80
C 1.05 -1.48 -2.04
H -0.27 1.90 4.67
H -4.18 0.56 6.17
C -0.74 1.15 2.20
H 2.23 1.27 -3.58
H -2.06 1.68 0.75
C -0.42 -1.17 -1.77
H -0.43 -1.10 0.39
H -2.41 -1.43 5.78
C 3.48 -1.54 -3.91
H 4.48 -1.87 -4.19
H 2.93 -3.39 -2.98
H 0.70 0.96 0.14
H 1.57 2.49 -1.55
H -1.27 1.51 -2.08
C -0.47 1.87 -1.42
S 3.67 -0.64 -2.36
H -0.82 -0.58 -2.60
C -2.46 -0.46 5.30
O 0.31 0.58 2.47
H -2.76 0.45 7.24
H -0.79 2.85 -1.06
H 0.48 -3.14 -3.27
H 1.99 0.16 -1.03
H 0.72 -1.65 -4.16
C -3.10 0.58 6.22
C -0.78 -0.50 -0.44
H 0.66 0.50 -3.67
C 1.93 -0.22 -2.05
N -1.12 0.05 5.07

### O=C(N[C@@H]1CCC[C@H]2SCCC[C@@H]2CC1)N[C@@H]1NCCS1, C15H27N3OS2

Rotational constants (GHz): 0.647, 0.090, 0.088

48
C15H27N3OS2
C -3.34 1.19 1.90
H 4.56 -1.00 -2.07
H -4.28 0.13 4.29
H -0.98 -2.45 -0.89
H -3.01 -1.27 -0.28
H -2.98 0.73 5.32
C 4.23 -0.06 -2.50
N 0.66 -0.14 -1.72
H -0.01 -1.53 1.86
C -1.96 -2.47 1.68
C -0.51 -2.27 1.23
H -1.98 -3.22 2.48
H 6.60 1.81 -3.58
H -1.97 1.92 3.39
C -0.27 -1.91 -0.25
H 4.26 1.10 -0.85
H -3.64 2.44 3.63
H -3.20 2.05 1.24
H -3.66 0.33 -0.43
H -3.78 -1.47 2.22
H -2.53 -2.92 0.86
H 2.39 0.32 -3.46
C -2.71 -1.24 2.20
H 0.01 -3.21 1.41
H 5.33 2.49 -4.63
H -1.51 1.25 -1.06
N 2.78 -0.10 -2.64
H 0.73 -2.29 -0.50
C -3.23 0.45 4.30
H 0.15 0.12 0.24
C -2.50 0.03 1.38
S -2.20 -0.99 3.93
H 3.75 2.57 -2.81
S 4.95 0.16 -4.16
H 5.26 3.05 -1.99
C -2.77 -0.22 -0.12
C 5.53 1.84 -3.78
C -3.01 1.59 3.33
H -1.45 0.31 1.50
H 0.34 -0.37 -2.64
N 4.77 1.03 -1.72
H -4.40 0.91 1.83
H -1.84 -0.16 -2.04
C -0.25 -0.42 -0.62
O 2.51 -0.33 -0.39
C -1.61 0.17 -1.02
C 2.01 -0.20 -1.50
C 4.76 2.24 -2.53

### O=C(N[C@@H]1CCCC[C@@H](C(F)F)C1)c1nsc(C(F)(F)F)n1, C12H14F5N3OS

Rotational constants (GHz): 0.444, 0.109, 0.100

36
C12H14F5N3OS
H 3.23 0.68 1.20
C 1.93 2.86 0.24
S -1.84 -5.26 -1.29
F -0.82 3.16 -2.20
H -1.27 -0.86 -0.05
H 1.57 -1.00 1.65
F -4.79 -3.68 0.38
F -4.85 -3.11 -1.69
C 0.48 2.76 -0.26
C -0.26 1.46 0.08
O 1.43 -2.38 -0.55
N -2.13 -2.87 -0.58
C -0.81 -3.18 -0.72
N -0.47 -4.40 -1.08
H 1.01 3.91 -2.04
H 2.99 2.99 2.09
H -0.79 1.59 1.02
C 1.23 0.03 1.57
C 0.46 3.02 -1.75
N -0.27 -0.94 -0.10
F -4.76 -5.20 -1.15
H 0.44 0.17 2.32
C -4.33 -3.97 -0.83
H -1.03 1.31 -0.69
C 2.13 2.44 1.69
H 2.25 3.90 0.10
H 1.27 2.74 2.30
H -0.08 3.59 0.18
H 2.57 2.26 -0.40
H 2.74 0.76 2.87
H 1.37 0.19 -0.58
C -2.83 -3.94 -0.87
F 0.99 1.97 -2.43
C 0.59 0.20 0.18
C 0.25 -2.14 -0.45
C 2.40 0.95 1.85

### O=C(N[C@@H]1CCCC[C@@H](F)C1)[C@H]1CCCC[C@@H]1NO, C14H25FN2O2

Rotational constants (GHz): 0.765, 0.164, 0.148

44
C14H25FN2O2
O -0.99 -0.90 -0.96
H 4.30 -2.61 -2.52
F 4.85 1.63 -1.37
C -1.85 0.64 0.68
C 4.16 -0.50 -2.17
H 4.78 -2.12 -0.92
C 4.03 -1.95 -1.70
H -2.77 1.52 -1.05
H 1.95 -2.38 -2.01
C -4.10 0.32 1.76
C -3.52 2.53 0.70
H 3.40 -0.26 -2.91
H -1.44 0.98 1.63
O -1.72 -1.22 2.76
H -3.11 2.92 1.64
H 2.46 1.78 -1.28
C 2.66 -2.36 -1.18
H 1.17 -1.95 0.30
H -3.70 0.62 2.73
C 4.12 0.48 -1.02
C 1.64 -0.09 -0.63
N 0.50 0.44 0.09
C 2.74 0.97 -0.61
H -5.10 1.21 0.08
H 0.65 1.08 0.85
H -1.89 -2.03 1.00
H 4.64 0.05 -0.17
H -5.41 2.02 1.61
H -3.91 3.38 0.14
H -2.16 -1.67 3.48
N -2.54 -1.58 1.63
H 2.76 -1.35 0.75
H 5.13 -0.37 -2.65
H -4.89 -0.41 1.93
C -4.63 1.54 1.02
C -0.75 -0.02 -0.13
C -2.98 -0.35 0.97
H -3.37 -0.70 0.01
C 2.07 -1.47 -0.09
H 2.81 1.40 0.40
C -2.40 1.85 -0.08
H 1.30 -0.24 -1.65
H -1.59 2.56 -0.28
H 2.73 -3.38 -0.80

### O=C(NC1CCCCC1)[C@@H](O)C[C@@H](CO)[C@@]1(C(F)F)CNCN1, C15H27F2N3O3

Rotational constants (GHz): 0.526, 0.120, 0.115

50
C15H27F2N3O3
O 1.54 -0.88 1.64
H -0.89 -0.16 0.94
H -1.77 1.49 3.37
C -2.59 0.79 3.57
H 0.91 0.65 -2.56
H 1.73 -2.66 0.59
H -0.93 -1.09 -1.76
N 1.66 0.15 -0.72
H 1.94 0.54 0.17
C 3.13 1.55 -3.94
C -2.29 -1.11 -0.35
H 2.32 1.27 -4.62
N -3.05 0.13 2.33
C 1.08 -1.78 0.64
H 3.03 3.64 -4.49
H -0.45 -0.80 3.28
C -3.32 -2.24 2.16
H -2.91 -0.74 4.82
H 0.85 3.07 -3.47
H -3.41 1.33 4.05
F -2.73 -3.45 1.92
N -2.11 -0.26 4.43
H 2.42 2.70 -0.88
O -1.67 -0.52 -1.47
H 3.89 0.91 -2.02
C -2.29 -1.12 2.19
C 1.71 3.29 -2.82
H -4.09 -2.09 1.41
C -0.35 -2.25 0.89
C 3.00 3.03 -3.59
H 1.69 -1.37 2.45
H -1.38 -2.17 3.91
F -3.93 -2.36 3.37
H -0.35 -2.79 1.83
H -2.62 -2.13 -0.57
H 1.63 4.35 -2.55
H 0.67 2.59 -1.05
H -2.91 0.73 1.53
H 3.10 -0.38 -2.93
C -1.45 -1.17 3.49
C -1.41 -1.12 0.91
C 1.75 0.95 -1.93
O 0.85 -1.71 -1.73
C 1.61 2.42 -1.57
H 4.07 1.36 -4.46
H -3.18 -0.51 -0.17
C 3.05 0.68 -2.68
H 3.85 3.33 -2.97
H -0.60 -2.98 0.11
C 1.20 -1.10 -0.72